**Computed bond dissociation enthalpies (gas phase, 298.15 K, from a machine-learned potential, ±0.02 eV)**

CC(F)CCF:

{"bond": "C-F", "radicals_formed": "C[CH]CCF + fluorine atom, [F]", "bond_dissociation_enthalpy_ev": 5.009}
{"bond": "C-F", "radicals_formed": "[CH2]CC(C)F + fluorine atom, [F]", "bond_dissociation_enthalpy_ev": 4.915}
{"bond": "C-H", "radicals_formed": "[CH2]C(F)CCF + hydrogen atom, [H]", "bond_dissociation_enthalpy_ev": 4.476}
{"bond": "C-H", "radicals_formed": "CC(F)[CH]CF + hydrogen atom, [H]", "bond_dissociation_enthalpy_ev": 4.430}
{"bond": "C-H", "radicals_formed": "CC(F)C[CH]F + hydrogen atom, [H]", "bond_dissociation_enthalpy_ev": 4.338}
{"bond": "C-H", "radicals_formed": "C[C](F)CCF + hydrogen atom, [H]", "bond_dissociation_enthalpy_ev": 4.298}
{"bond": "C-C", "radicals_formed": "[CH2]C(C)F + [CH2]F", "bond_dissociation_enthalpy_ev": 4.054}
{"bond": "C-C", "radicals_formed": "methyl radical, [CH3] + F[CH]CCF", "bond_dissociation_enthalpy_ev": 4.048}
{"bond": "C-C", "radicals_formed": "C[CH]F + [CH2]CF", "bond_dissociation_enthalpy_ev": 4.006}

CC(F)CCS:

{"bond": "C-F", "radicals_formed": "C[CH]CCS + fluorine atom, [F]", "bond_dissociation_enthalpy_ev": 5.007}
{"bond": "C-H", "radicals_formed": "[CH2]C(F)CCS + hydrogen atom, [H]", "bond_dissociation_enthalpy_ev": 4.473}
{"bond": "C-H", "radicals_formed": "CC(F)[CH]CS + hydrogen atom, [H]", "bond_dissociation_enthalpy_ev": 4.306}
{"bond": "C-H", "radicals_formed": "C[C](F)CCS + hydrogen atom, [H]", "bond_dissociation_enthalpy_ev": 4.256}
{"bond": "C-H", "radicals_formed": "CC(F)C[CH]S + hydrogen atom, [H]", "bond_dissociation_enthalpy_ev": 4.084}
{"bond": "C-C", "radicals_formed": "methyl radical, [CH3] + F[CH]CCS", "bond_dissociation_enthalpy_ev": 4.021}
{"bond": "C-C", "radicals_formed": "C[CH]F + [CH2]CS", "bond_dissociation_enthalpy_ev": 3.928}
{"bond": "S-H", "radicals_formed": "CC(F)CC[S] + hydrogen atom, [H]", "bond_dissociation_enthalpy_ev": 3.765}
{"bond": "C-C", "radicals_formed": "[CH2]C(C)F + [CH2]S", "bond_dissociation_enthalpy_ev": 3.680}
{"bond": "C-S", "radicals_formed": "[CH2]CC(C)F + sulfanyl radical, [SH]", "bond_dissociation_enthalpy_ev": 3.252}

CC(F)CCS(C)(=O)=O:

{"bond": "C-F", "radicals_formed": "C[CH]CCS(C)(=O)=O + fluorine atom, [F]", "bond_dissociation_enthalpy_ev": 5.020}
{"bond": "C-H", "radicals_formed": "[CH2]S(=O)(=O)CCC(C)F + hydrogen atom, [H]", "bond_dissociation_enthalpy_ev": 4.542}
{"bond": "C-H", "radicals_formed": "[CH2]C(F)CCS(C)(=O)=O + hydrogen atom, [H]", "bond_dissociation_enthalpy_ev": 4.484}
{"bond": "C-H", "radicals_formed": "CC(F)C[CH]S(C)(=O)=O + hydrogen atom, [H]", "bond_dissociation_enthalpy_ev": 4.366}
{"bond": "C-H", "radicals_formed": "CC(F)[CH]CS(C)(=O)=O + hydrogen atom, [H]", "bond_dissociation_enthalpy_ev": 4.291}
{"bond": "C-H", "radicals_formed": "C[C](F)CCS(C)(=O)=O + hydrogen atom, [H]", "bond_dissociation_enthalpy_ev": 4.273}
{"bond": "C-C", "radicals_formed": "[CH2]C(C)F + [CH2]S(C)(=O)=O", "bond_dissociation_enthalpy_ev": 4.086}
{"bond": "C-C", "radicals_formed": "methyl radical, [CH3] + CS(=O)(=O)CC[CH]F", "bond_dissociation_enthalpy_ev": 4.036}
{"bond": "C-C", "radicals_formed": "C[CH]F + [CH2]CS(C)(=O)=O", "bond_dissociation_enthalpy_ev": 3.932}
{"bond": "C-S", "radicals_formed": "[CH2]CC(C)F + C[S](=O)=O", "bond_dissociation_enthalpy_ev": 3.142}
{"bond": "C-S", "radicals_formed": "CC(F)CC[S](=O)=O + methyl radical, [CH3]", "bond_dissociation_enthalpy_ev": 3.133}

CC(N)CCC(C)(C)C:

{"bond": "C-H", "radicals_formed": "[CH2]C(N)CCC(C)(C)C + hydrogen atom, [H]", "bond_dissociation_enthalpy_ev": 4.430}
{"bond": "C-H", "radicals_formed": "[CH2]C(C)(C)CCC(C)N + hydrogen atom, [H]", "bond_dissociation_enthalpy_ev": 4.429}
{"bond": "N-H", "radicals_formed": "CC([NH])CCC(C)(C)C + hydrogen atom, [H]", "bond_dissociation_enthalpy_ev": 4.347}
{"bond": "C-H", "radicals_formed": "CC(N)C[CH]C(C)(C)C + hydrogen atom, [H]", "bond_dissociation_enthalpy_ev": 4.297}
{"bond": "C-H", "radicals_formed": "CC(N)[CH]CC(C)(C)C + hydrogen atom, [H]", "bond_dissociation_enthalpy_ev": 4.288}
{"bond": "C-H", "radicals_formed": "C[C](N)CCC(C)(C)C + hydrogen atom, [H]", "bond_dissociation_enthalpy_ev": 3.965}
{"bond": "C-C", "radicals_formed": "[CH2]C(C)N + [CH2]C(C)(C)C", "bond_dissociation_enthalpy_ev": 3.871}
{"bond": "C-C", "radicals_formed": "C[C](C)CCC(C)N + methyl radical, [CH3]", "bond_dissociation_enthalpy_ev": 3.768}
{"bond": "C-N", "radicals_formed": "C[CH]CCC(C)(C)C + amino radical, [NH2]", "bond_dissociation_enthalpy_ev": 3.730}
{"bond": "C-C", "radicals_formed": "[CH2]CC(C)N + tert-butyl radical, C[C](C)C", "bond_dissociation_enthalpy_ev": 3.692}
{"bond": "C-C", "radicals_formed": "methyl radical, [CH3] + CC(C)(C)CC[CH]N", "bond_dissociation_enthalpy_ev": 3.618}
{"bond": "C-C", "radicals_formed": "C[CH]N + [CH2]CC(C)(C)C", "bond_dissociation_enthalpy_ev": 3.542}

CC(N)CCC1CC1:

{"bond": "C-H", "radicals_formed": "CC(N)CCC1[CH]C1 + hydrogen atom, [H]", "bond_dissociation_enthalpy_ev": 4.716}
{"bond": "C-H", "radicals_formed": "CC(N)CC[C]1CC1 + hydrogen atom, [H]", "bond_dissociation_enthalpy_ev": 4.589}
{"bond": "C-H", "radicals_formed": "[CH2]C(N)CCC1CC1 + hydrogen atom, [H]", "bond_dissociation_enthalpy_ev": 4.432}
{"bond": "N-H", "radicals_formed": "CC([NH])CCC1CC1 + hydrogen atom, [H]", "bond_dissociation_enthalpy_ev": 4.344}
{"bond": "C-H", "radicals_formed": "CC(N)[CH]CC1CC1 + hydrogen atom, [H]", "bond_dissociation_enthalpy_ev": 4.335}
{"bond": "C-C", "radicals_formed": "[CH2]CC(C)N + [CH]1CC1", "bond_dissociation_enthalpy_ev": 4.232}
{"bond": "C-H", "radicals_formed": "CC(N)C[CH]C1CC1 + hydrogen atom, [H]", "bond_dissociation_enthalpy_ev": 4.195}
{"bond": "C-H", "radicals_formed": "C[C](N)CCC1CC1 + hydrogen atom, [H]", "bond_dissociation_enthalpy_ev": 3.960}
{"bond": "C-C", "radicals_formed": "[CH2]C(C)N + [CH2]C1CC1", "bond_dissociation_enthalpy_ev": 3.762}
{"bond": "C-N", "radicals_formed": "C[CH]CCC1CC1 + amino radical, [NH2]", "bond_dissociation_enthalpy_ev": 3.724}
{"bond": "C-C", "radicals_formed": "methyl radical, [CH3] + N[CH]CCC1CC1", "bond_dissociation_enthalpy_ev": 3.610}
{"bond": "C-C", "radicals_formed": "C[CH]N + [CH2]CC1CC1", "bond_dissociation_enthalpy_ev": 3.570}

CC(N)CCN(C)C:

{"bond": "C-H", "radicals_formed": "[CH2]C(N)CCN(C)C + hydrogen atom, [H]", "bond_dissociation_enthalpy_ev": 4.443}
{"bond": "N-H", "radicals_formed": "CC([NH])CCN(C)C + hydrogen atom, [H]", "bond_dissociation_enthalpy_ev": 4.366}
{"bond": "C-H", "radicals_formed": "CC(N)[CH]CN(C)C + hydrogen atom, [H]", "bond_dissociation_enthalpy_ev": 4.310}
{"bond": "C-H", "radicals_formed": "[CH2]N(C)CCC(C)N + hydrogen atom, [H]", "bond_dissociation_enthalpy_ev": 4.048}
{"bond": "C-H", "radicals_formed": "CC(N)C[CH]N(C)C + hydrogen atom, [H]", "bond_dissociation_enthalpy_ev": 4.013}
{"bond": "C-H", "radicals_formed": "C[C](N)CCN(C)C + hydrogen atom, [H]", "bond_dissociation_enthalpy_ev": 4.009}
{"bond": "C-N", "radicals_formed": "C[CH]CCN(C)C + amino radical, [NH2]", "bond_dissociation_enthalpy_ev": 3.762}
{"bond": "C-C", "radicals_formed": "methyl radical, [CH3] + CN(C)CC[CH]N", "bond_dissociation_enthalpy_ev": 3.645}
{"bond": "C-C", "radicals_formed": "C[CH]N + [CH2]CN(C)C", "bond_dissociation_enthalpy_ev": 3.598}
{"bond": "C-C", "radicals_formed": "[CH2]C(C)N + [CH2]N(C)C", "bond_dissociation_enthalpy_ev": 3.565}
{"bond": "C-N", "radicals_formed": "[CH2]CC(C)N + C[N]C", "bond_dissociation_enthalpy_ev": 3.444}
{"bond": "C-N", "radicals_formed": "C[N]CCC(C)N + methyl radical, [CH3]", "bond_dissociation_enthalpy_ev": 3.395}